Calculated geometry (isolated molecules, Å, at the energy minimum)

28
C6H11BClNO6S2
C -0.293 -0.766 -0.529
C -1.535 0.118 -0.666
Cl -1.514 -2.755 0.878
O 1.416 0.893 -1.569
H 2.821 -1.222 -1.230
H 2.189 -2.008 -2.590
B 1.356 2.038 3.090
H 0.271 1.392 0.665
H -2.044 0.024 -3.510
C 1.170 0.649 2.442
H -1.342 1.037 -1.214
S 0.862 -0.383 -1.891
H -3.424 -0.962 -0.747
H 2.052 2.973 4.686
O 0.444 -0.688 0.651
C -0.884 -2.175 -0.713
O 0.213 -0.613 -3.142
H -0.182 -2.926 -1.054
C 0.604 0.540 1.240
N 1.997 -1.544 -1.715
H 1.490 -0.255 2.945
C -2.561 -0.779 -1.387
H -1.885 0.375 0.332
H 1.046 3.979 2.850
O 0.905 3.141 2.410
S -3.235 -0.146 -2.921
O 1.959 2.095 4.317
O -1.895 -2.030 -1.628

Structure: NS(=O)(=O)[C@@]1(O/C=C/B(O)O)C[C@@H](S)O[C@@H]1Cl

28
C6H11BClNO6S2
C -0.053 1.736 0.381
S -2.388 0.613 -0.651
O -0.287 -0.728 0.242
O 2.283 -1.057 -3.122
H -3.902 -0.145 0.811
H 0.427 -0.131 -1.629
H -0.683 2.614 0.262
N -3.491 -0.422 -0.069
O -0.043 0.807 2.573
H 2.720 1.624 2.845
H 1.507 -2.508 -0.034
C 0.650 1.758 1.748
H 2.908 -1.236 -3.827
C -1.226 0.434 1.979
O 3.329 -2.952 -2.237
S 2.387 1.305 1.590
O -1.944 0.081 -1.895
H -1.493 -0.566 2.301
O -2.924 1.925 -0.545
H -3.236 -1.395 -0.152
C -0.942 0.502 0.468
B 2.387 -1.966 -2.112
C 1.457 -1.832 -0.881
H 0.580 2.733 2.222
Cl -2.579 1.510 2.505
H 0.644 1.691 -0.451
C 0.562 -0.845 -0.830
H 3.352 -3.550 -1.492

Structure: NS(=O)(=O)[C@@]1(O/C=C/B(O)O)C[C@H](S)O[C@H]1Cl

38
C10H17N5O5S
N 0.831 1.602 2.507
H -2.974 5.599 -0.003
O 2.993 0.734 1.696
H 3.337 -0.628 -0.513
H -1.467 -0.888 0.851
H -2.853 -2.508 -1.028
N -1.962 4.047 -0.884
C -1.161 3.199 -0.255
C 0.858 0.379 0.124
C -0.744 -2.127 -0.824
H -0.764 -2.450 1.306
O -1.924 -4.226 -0.326
N -1.845 4.505 1.290
H 0.592 -3.783 -0.585
C 0.632 -2.774 -0.996
N -2.341 4.826 0.116
H -2.212 -3.983 0.555
H 0.161 2.358 2.377
C -0.422 2.105 -0.948
C 0.720 -1.030 0.740
C -0.688 -1.609 0.612
O 1.559 0.270 -1.073
H 1.338 1.617 3.379
C 1.613 -1.910 -0.179
H 1.065 -1.010 1.769
C 2.398 -0.895 -0.998
H 0.577 2.439 -1.211
N -1.082 3.464 1.072
H -0.828 -1.265 -1.494
O -0.377 0.974 -0.079
H 2.297 -2.527 0.400
H 2.587 -1.209 -2.021
H 0.930 -2.855 -2.042
O 2.015 2.717 0.567
C -1.909 -3.052 -1.128
H -0.959 1.834 -1.856
S 1.848 1.464 1.240
H -1.841 -3.404 -2.157

Structure: NS(=O)(=O)[C@@]1(OCc2nn[nH]n2)OC[C@@H]2C[C@@H](CO)C[C@@H]21

38
C10H17N5O5S
N 3.188 -4.113 1.325
C -0.814 2.938 -0.247
C -1.609 0.884 -1.153
C 2.237 -1.086 -0.324
H -2.248 0.718 -0.287
N 4.220 -2.315 0.519
H 2.087 -0.299 0.413
H -2.272 4.352 0.461
H -1.292 -0.170 -3.034
O 0.554 -1.006 2.034
H -2.832 -0.596 -2.237
H 1.120 2.056 0.369
S -0.584 -1.318 1.225
C -1.613 2.368 -1.459
H 0.473 0.819 -1.596
O -1.857 -0.740 1.526
N 4.324 -3.480 1.139
H -2.611 2.798 -1.514
H -0.182 3.767 -0.570
C -0.169 0.656 -0.720
C -0.157 -0.850 -0.501
H -1.136 3.807 1.697
C -1.735 3.483 0.839
N 2.268 -3.336 0.813
H 2.875 -0.712 -1.124
C 2.911 -2.246 0.332
O -1.169 -1.362 -1.324
O 1.007 -1.528 -0.876
H 5.204 -3.864 1.438
C 0.072 1.768 0.292
H -1.473 -3.232 0.583
C -1.803 -0.290 -2.075
H 0.169 -3.368 1.020
O -2.742 2.571 1.243
H -2.340 1.812 1.676
N -0.733 -2.927 1.201
H -0.249 1.466 1.289
H -1.089 2.576 -2.395

Structure: NS(=O)(=O)[C@@]1(OCc2nn[nH]n2)OC[C@@H]2C[C@@H](CO)C[C@H]21

38
C10H17N5O5S
C -1.473 -1.630 -1.338
C 0.814 1.522 -0.201
C 0.800 2.854 0.548
H -1.286 2.692 1.020
O -1.574 -0.351 1.028
C 0.588 4.061 -0.341
H 0.478 1.192 2.967
H -2.022 -2.107 -0.530
H -0.348 3.361 2.357
O -0.755 -3.233 1.087
H -2.285 0.999 2.373
N -1.671 -3.095 -3.353
H 0.889 -4.754 -3.426
H -2.141 -0.959 -1.875
N 0.150 -4.111 -3.201
N -0.945 -4.022 -3.924
H 1.391 -2.929 -0.439
O 1.657 4.277 -1.249
C -0.330 2.630 1.550
H 1.745 2.980 1.085
O 0.647 -1.914 2.674
C -0.965 -2.664 -2.283
H 0.528 4.966 0.261
H 1.591 0.091 1.238
H 2.382 -2.129 0.700
N 0.198 -3.290 -2.164
O -0.361 -0.887 -0.835
H -0.037 1.491 -0.886
C -1.396 0.385 2.251
H 1.663 3.556 -1.881
C -0.118 1.197 2.056
H -1.310 -0.312 3.082
C 0.629 0.472 0.902
C -0.315 -0.678 0.531
S 0.247 -2.248 1.342
H 1.718 1.349 -0.784
H -0.362 3.954 -0.878
N 1.578 -2.716 0.537

Structure: NS(=O)(=O)[C@@]1(OCc2nn[nH]n2)OC[C@@H]2C[C@H](CO)C[C@@H]21

40
C9H16N4O9S2
O -3.435 1.169 -0.502
H -4.647 -0.706 -1.671
H -3.796 -1.735 0.953
C -1.612 0.062 -0.414
H -3.804 0.567 2.174
H -2.375 0.965 -2.305
O -2.834 2.925 1.373
C -2.723 0.368 -1.462
O -0.743 2.410 -0.955
O -1.092 1.783 1.993
C 2.168 0.235 0.178
H 0.731 1.545 1.072
N 0.988 1.102 0.201
O 0.361 0.473 -2.062
H 3.516 1.864 -0.141
H 2.685 0.903 2.141
H 1.907 -0.707 -0.300
H 4.153 -1.626 1.434
S -1.111 -1.666 -0.122
C 3.378 0.847 -0.517
H 2.041 -0.742 2.123
H 5.478 0.439 -0.067
O -0.041 -1.602 0.810
N -3.266 -0.047 1.570
C 4.516 -0.066 -0.055
H 4.784 -0.150 2.129
H -1.307 -2.316 -2.207
H 3.263 0.896 -1.598
N -0.553 -2.196 -1.536
C 4.113 -0.541 1.367
O -2.278 -2.440 0.152
C -3.596 -0.760 -1.985
C -2.630 0.752 0.558
C 2.675 -0.040 1.588
O -4.244 -0.878 0.969
N -2.124 1.949 1.359
O -3.175 -1.612 -2.728
S -0.158 1.113 -0.892
H 4.596 -0.923 -0.724
H 0.193 -1.615 -1.903

Structure: NS(=O)(=O)[C@@]1(S(=O)(=O)NC2CCCC2)[C@@H](C=O)O[C@]1(NO)[N+](=O)[O-]